## Computed enthalpies of homolysis (gas phase, 298.15 K, ±0.5 kcal/mol)

### C=NOC(=O)CCCl

bond: radicals formed | enthalpy of homolysis (kcal/mol)
C-H: [CH]=NOC(=O)CCCl + hydrogen atom ([H]) | 105.0
C-H: C=NOC(=O)C[CH]Cl + hydrogen atom ([H]) | 98.1
C-H: C=NOC(=O)[CH]CCl + hydrogen atom ([H]) | 95.7
C-C: C=NO[C]=O + [CH2]CCl | 90.6
C-C: [CH2]C(=O)ON=C + [CH2]Cl | 84.8
C-Cl: [CH2]CC(=O)ON=C + chlorine atom ([Cl]) | 84.4
C-O: C=N[O] + O=[C]CCCl | 72.5
N-O: C=[N] + [O]C(=O)CCCl | 50.9

### Fc1nc2ccc(-c3ccccc3)cc2[nH]1

C-F: fluorine atom ([F]) + [c]1nc2ccc(-c3ccccc3)cc2[nH]1 | 129.9
C-C: Fc1nc2cc[c]cc2[nH]1 + phenyl radical ([c]1ccccc1) | 118.4
C-H: Fc1nc2[c]cc(-c3ccccc3)cc2[nH]1 + hydrogen atom ([H]) | 114.8
C-H: Fc1nc2ccc(-c3ccccc3)[c]c2[nH]1 + hydrogen atom ([H]) | 113.8
C-H: Fc1nc2ccc(-c3cc[c]cc3)cc2[nH]1 + hydrogen atom ([H]) | 113.0
C-H: Fc1nc2c[c]c(-c3ccccc3)cc2[nH]1 + hydrogen atom ([H]) | 113.0
C-H: Fc1nc2ccc(-c3c[c]ccc3)cc2[nH]1 + hydrogen atom ([H]) | 112.6
C-H: Fc1nc2ccc(-c3[c]cccc3)cc2[nH]1 + hydrogen atom ([H]) | 112.5
N-H: FC1=Nc2ccc(-c3ccccc3)cc2[N]1 + hydrogen atom ([H]) | 93.3

### CC(=O)c1cncc(O)c1

C-H: CC(=O)c1[c]c(O)cnc1 + hydrogen atom ([H]) | 113.4
C-O: CC(=O)c1c[c]cnc1 + hydroxyl radical ([OH]) | 111.5
C-H: CC(=O)c1[c]ncc(O)c1 + hydrogen atom ([H]) | 107.5
C-H: CC(=O)c1cn[c]c(O)c1 + hydrogen atom ([H]) | 106.7
C-C: acetyl radical (C[C]=O) + Oc1c[c]cnc1 | 97.7
C-H: [CH2]C(=O)c1cncc(O)c1 + hydrogen atom ([H]) | 96.6
O-H: CC(=O)c1cncc([O])c1 + hydrogen atom ([H]) | 89.9
C-C: methyl radical ([CH3]) + O=[C]c1cncc(O)c1 | 86.1

### CN(C)CC(S)C(=O)NC[N+](=O)[O-]

N-H: CN(C)CC(S)C(=O)[N]C[N+](=O)[O-] + hydrogen atom ([H]) | 110.4
C-N: CN(C)CC(S)C([NH])=O + [CH2][N+](=O)[O-] | 101.1
C-N: CN(C)CC(S)[C]=O + [NH]C[N+](=O)[O-] | 101.1
C-H: CN(C)[CH]C(S)C(=O)NC[N+](=O)[O-] + hydrogen atom ([H]) | 94.6
C-H: [CH2]N(C)CC(S)C(=O)NC[N+](=O)[O-] + hydrogen atom ([H]) | 94.6
C-H: CN(C)CC(S)C(=O)N[CH][N+](=O)[O-] + hydrogen atom ([H]) | 89.6
S-H: CN(C)CC([S])C(=O)NC[N+](=O)[O-] + hydrogen atom ([H]) | 89.2
C-C: CN(C)C[CH]S + O=[C]NC[N+](=O)[O-] | 85.2
C-N: C[N]C + [CH2]C(S)C(=O)NC[N+](=O)[O-] | 82.3
C-H: CN(C)C[C](S)C(=O)NC[N+](=O)[O-] + hydrogen atom ([H]) | 82.3
C-N: methyl radical ([CH3]) + C[N]CC(S)C(=O)NC[N+](=O)[O-] | 78.5
C-C: [CH2]N(C)C + O=C([CH]S)NC[N+](=O)[O-] | 70.2
C-S: CN(C)C[CH]C(=O)NC[N+](=O)[O-] + sulfanyl radical ([SH]) | 68.2
C-N: [CH2]NC(=O)C(S)CN(C)C + O=[N+][O-] | 56.5

### N#CC(O)C(O)C=O

C-C: [C]#N + O=CC(O)[CH]O | 110.6
O-H: N#CC(O)C([O])C=O + hydrogen atom ([H]) | 109.4
O-H: N#CC([O])C(O)C=O + hydrogen atom ([H]) | 109.4
C-H: N#CC(O)C(O)[C]=O + hydrogen atom ([H]) | 92.5
C-O: N#CC(O)[CH]C=O + hydroxyl radical ([OH]) | 90.2
C-O: N#C[CH]C(O)C=O + hydroxyl radical ([OH]) | 86.1
C-H: N#C[C](O)C(O)C=O + hydrogen atom ([H]) | 85.6
C-H: N#CC(O)[C](O)C=O + hydrogen atom ([H]) | 82.3
C-C: N#CC(O)[CH]O + formyl radical ([CH]=O) | 80.2
C-C: N#C[CH]O + O=C[CH]O | 58.2

### CSCC(C)(C)N

C-H: [CH2]C(C)(N)CSC + hydrogen atom ([H]) | 102.0
N-H: CSCC(C)(C)[NH] + hydrogen atom ([H]) | 101.1
C-H: CS[CH]C(C)(C)N + hydrogen atom ([H]) | 93.6
C-H: [CH2]SCC(C)(C)N + hydrogen atom ([H]) | 93.4
C-N: CSC[C](C)C + amino radical ([NH2]) | 84.9
C-C: CSC[C](C)N + methyl radical ([CH3]) | 80.5
C-C: [CH2]SC + C[C](C)N | 74.8
C-S: C[S] + [CH2]C(C)(C)N | 73.4
C-S: methyl radical ([CH3]) + CC(C)(N)C[S] | 72.6

### C#Cc1ccnc(CN)c1

C-C: [C]#C + NCc1c[c]ccn1 | 138.2
C-H: [C]#Cc1ccnc(CN)c1 + hydrogen atom ([H]) | 132.5
C-H: C#Cc1[c]cnc(CN)c1 + hydrogen atom ([H]) | 114.8
C-H: C#Cc1[c]c(CN)ncc1 + hydrogen atom ([H]) | 114.2
C-H: C#Cc1c[c]nc(CN)c1 + hydrogen atom ([H]) | 107.3
N-H: C#Cc1ccnc(C[NH])c1 + hydrogen atom ([H]) | 99.5
C-C: C#Cc1c[c]ncc1 + [CH2]N | 92.5
C-H: C#Cc1ccnc([CH]N)c1 + hydrogen atom ([H]) | 80.2
C-N: C#Cc1ccnc([CH2])c1 + amino radical ([NH2]) | 74.9

### C=CCOc1cccc(N(C)C)c1

C-H: C=CCOc1[c]ccc(N(C)C)c1 + hydrogen atom ([H]) | 113.6
C-H: C=CCOc1cc[c]c(N(C)C)c1 + hydrogen atom ([H]) | 112.1
C-H: C=CCOc1c[c]cc(N(C)C)c1 + hydrogen atom ([H]) | 112.1
C-H: [CH]=CCOc1cccc(N(C)C)c1 + hydrogen atom ([H]) | 111.5
C-H: C=CCOc1[c]c(N(C)C)ccc1 + hydrogen atom ([H]) | 111.5
C-H: C=[C]COc1cccc(N(C)C)c1 + hydrogen atom ([H]) | 109.7
C-O: C=CC[O] + CN(C)c1c[c]ccc1 | 101.8
C-C: vinyl radical ([CH]=C) + [CH2]Oc1cccc(N(C)C)c1 | 97.7
C-N: C=CCOc1c[c]ccc1 + C[N]C | 94.5
C-H: [CH2]N(C)c1cccc(OCC=C)c1 + hydrogen atom ([H]) | 90.4
C-H: C=C[CH]Oc1cccc(N(C)C)c1 + hydrogen atom ([H]) | 81.5
C-N: C=CCOc1cccc([N]C)c1 + methyl radical ([CH3]) | 69.5
C-O: allyl radical ([CH2]C=C) + CN(C)c1cccc([O])c1 | 50.8